Computed reaction enthalpies from bond strengths (gas phase, 298.15 K, bond dissociation enthalpies in kcal/mol, from a machine-learned potential, ±0.6 kcal/mol)

O=CC(Cl)NC(=O)c1ccccc1 + ClCl -> Cl + O=CC(Cl)(Cl)NC(=O)c1ccccc1: ΔH -23.2 kcal/mol
  broken: H-C in O=CC(Cl)NC(=O)c1ccccc1 84.3, Cl-Cl in ClCl 57.8
  formed: H-Cl in Cl 103.0, C-Cl in O=CC(Cl)(Cl)NC(=O)c1ccccc1 62.3